Geometry, computed (isolated molecules, Å, at the energy minimum):

17
C5H8N2O2
H 1.984 2.321 -1.760
H -2.958 -2.095 1.638
N -2.018 -2.002 1.983
C 0.281 1.250 -1.027
O 0.109 -1.484 1.311
C 1.781 1.500 -1.075
H 2.380 -0.316 -0.915
C -0.111 0.169 -0.070
C -1.420 -0.208 0.331
H 2.136 1.791 -0.082
H -1.614 -2.880 2.264
C -1.199 -1.239 1.192
H -0.234 2.171 -0.743
H -0.071 0.978 -2.024
H -2.358 0.227 0.042
O 2.503 0.388 -1.561
N 0.807 -0.572 0.496

Structure: Nc1cc(CCO)no1

34
C14H13ClN4OS
C -0.143 -0.371 3.246
H -0.837 -3.162 1.700
C -2.913 -2.387 0.196
H 0.902 1.311 4.062
N 3.188 3.310 -4.097
C -2.753 -2.174 1.696
C 2.023 1.964 -0.806
H -2.411 -1.569 -1.734
H 1.747 2.092 1.872
C -0.467 -1.100 2.102
C -2.168 -1.397 -0.685
H 3.548 3.810 -2.130
C 0.651 0.764 3.165
C 1.132 1.211 1.943
N 1.219 0.927 -0.487
N 2.549 2.495 -4.937
N 1.562 1.312 -3.119
C 3.024 3.139 -2.792
S -0.359 -1.548 -0.620
C 1.782 1.551 -4.409
H -3.975 -2.323 -0.057
C 2.199 2.128 -2.295
H -2.586 -3.397 -0.061
C -1.319 -2.333 2.223
Cl 0.983 0.528 -5.528
C 0.802 0.508 0.784
H -3.386 -2.905 2.203
H -0.508 -0.710 4.206
C 0.006 -0.653 0.862
H -2.427 -0.366 -0.446
H -1.363 -2.601 3.279
O 2.585 2.732 -0.046
H -3.132 -1.187 1.976
H 0.845 0.398 -1.268

Structure: O=C(Nc1cccc2c1SCCCC2)c1cnnc(Cl)n1

27
C10H14N2O
H 1.184 -0.678 1.759
H 1.836 3.330 4.142
H -0.105 -3.006 -2.122
H 2.539 3.931 2.633
N 1.230 2.040 1.536
C -1.509 -1.356 -2.037
H -0.031 -2.152 0.165
C -0.568 -2.287 -2.799
C -0.756 -0.517 -1.035
H -3.318 -1.492 -0.840
N -0.078 1.672 -0.286
C 0.631 -0.275 0.928
H -1.116 -2.848 -3.557
C -0.052 -1.078 0.030
C -0.727 0.868 -1.132
H -2.224 -2.861 -0.650
H -3.195 -2.713 -2.113
O 2.230 0.719 3.104
H -1.962 -0.668 -2.756
C 0.585 1.105 0.718
C 2.498 3.083 3.312
H 0.227 -1.728 -3.291
H -1.256 1.365 -1.937
H 3.486 2.885 3.715
H 1.090 2.988 1.228
C 1.992 1.823 2.653
C -2.630 -2.150 -1.369

Structure: CC(=O)Nc1ccc(C(C)C)cn1